Computed enthalpies of isomers of C7H15NO2 (isolated molecules, 298.15 K, ±0.8 kJ/mol)

| isomer | enthalpy above the lowest of these (kJ/mol) |
| --- | --- |
| COC/C=C\[C@@H](O)N(C)C | 6.8 |
| COC/C=C/[C@@H](O)N(C)C | 0.0 |